## Geometry (calculated, isolated molecules, Å, at the energy minimum)

### C[C@H]1[C@H](CC(=O)c2cnsn2)[C@H]2NCC[C@H]2[C@H]1O[C@@H](C)CCO, C16H25N3O3S

48
C[C@H]1[C@H](CC(=O)c2cnsn2)[C@H]2NCC[C@H]2[C@H]1O[C@@H](C)CCO
C -1.521 -0.791 -2.107
C -1.509 -0.362 -0.651
C -0.590 -1.163 0.270
C -0.966 -2.636 0.433
C 0.064 -3.353 1.268
O 1.068 -3.837 0.788
C -0.147 -3.456 2.741
C 0.844 -3.907 3.657
N 0.443 -3.908 4.913
S -1.099 -3.375 4.916
N -1.290 -3.125 3.322
C -0.623 -0.362 1.576
N 0.644 -0.436 2.310
C 1.418 0.721 1.841
C 0.400 1.851 1.654
C -0.846 1.121 1.140
C -1.048 1.078 -0.389
O 0.177 1.342 -1.073
C 0.087 2.323 -2.114
C -0.091 3.720 -1.543
C 1.355 2.229 -2.944
C 1.602 0.856 -3.546
O 2.018 -0.095 -2.585
H -0.514 -0.801 -2.522
H -1.933 -1.794 -2.211
H -2.137 -0.122 -2.709
H -2.528 -0.433 -0.248
H 0.428 -1.120 -0.133
H -0.973 -3.127 -0.540
H -1.952 -2.716 0.892
H 1.840 -4.217 3.389
H -1.432 -0.731 2.207
H 0.453 -0.310 3.298
H 2.214 0.955 2.545
H 1.877 0.472 0.883
H 0.748 2.626 0.975
H 0.184 2.309 2.621
H -1.752 1.524 1.591
H -1.797 1.800 -0.717
H -0.772 2.070 -2.748
H 0.793 4.004 -0.972
H -0.959 3.784 -0.889
H -0.225 4.438 -2.352
H 2.212 2.505 -2.324
H 1.279 2.966 -3.747
H 0.695 0.516 -4.064
H 2.398 0.913 -4.287
H 1.463 0.055 -1.812

Rotational constants (GHz): 0.507, 0.133, 0.123

### C[C@H](CCO)Oc1[nH]nc(F)c1C(F)(F)F, C8H10F4N2O2

26
C[C@H](CCO)Oc1[nH]nc(F)c1C(F)(F)F
C -1.536 1.503 1.569
C -0.281 1.118 0.821
C 0.393 2.314 0.171
C 1.635 1.971 -0.618
O 2.569 1.338 0.267
O -0.678 0.186 -0.216
C -0.064 -0.996 -0.259
N 1.240 -1.190 0.006
N 1.627 -2.484 -0.176
C 0.526 -3.075 -0.559
F 0.530 -4.364 -0.829
C -0.593 -2.220 -0.630
C -1.990 -2.523 -1.003
F -2.276 -3.813 -0.811
F -2.860 -1.804 -0.281
F -2.255 -2.254 -2.292
H -2.251 1.959 0.886
H -1.300 2.217 2.358
H -1.996 0.625 2.016
H 0.416 0.613 1.491
H -0.323 2.796 -0.497
H 0.650 3.028 0.955
H 1.388 1.297 -1.443
H 2.071 2.879 -1.034
H 3.438 1.358 -0.140
H 1.920 -0.479 0.247

Rotational constants (GHz): 0.805, 0.358, 0.278

### C[C@H](CCO)c1c(/C=N/O)ccnc1[Si](C)(C)CC(F)F, C14H22F2N2O2Si

43
C[C@H](CCO)c1c(/C=N/O)ccnc1[Si](C)(C)CC(F)F
C -0.972 -2.116 -0.286
C -0.343 -0.868 -0.910
C -0.093 -1.019 -2.420
C -1.348 -0.765 -3.229
O -1.726 0.595 -3.033
C 0.864 -0.390 -0.131
C 2.128 -0.996 -0.219
C 2.368 -2.193 -1.038
N 3.540 -2.425 -1.489
O 3.556 -3.625 -2.204
C 3.193 -0.452 0.499
C 2.973 0.667 1.282
N 1.777 1.240 1.403
C 0.734 0.727 0.717
Si -0.779 1.790 1.163
C -2.458 1.282 0.521
C -0.404 3.522 0.589
C -0.813 1.803 3.054
C -1.392 0.585 3.708
F -0.885 -0.555 3.144
F -2.744 0.534 3.522
H -0.297 -2.972 -0.311
H -1.883 -2.394 -0.816
H -1.231 -1.930 0.757
H -1.076 -0.072 -0.825
H 0.668 -0.307 -2.745
H 0.271 -2.017 -2.670
H -2.153 -1.433 -2.908
H -1.149 -0.956 -4.286
H -2.512 0.770 -3.552
H 1.566 -2.890 -1.249
H 4.465 -3.676 -2.506
H 4.169 -0.909 0.443
H 3.782 1.116 1.844
H -2.530 1.400 -0.560
H -2.714 0.256 0.783
H -3.203 1.931 0.987
H -0.368 3.562 -0.501
H 0.562 3.852 0.972
H -1.171 4.223 0.924
H -1.375 2.669 3.410
H 0.219 1.922 3.388
H -1.215 0.512 4.780

Rotational constants (GHz): 0.364, 0.195, 0.165

### C[C@H](CCO)c1c(/C=N\O)ccnc1[Si](C)(C)CC(F)F, C14H22F2N2O2Si

43
C[C@H](CCO)c1c(/C=N\O)ccnc1[Si](C)(C)CC(F)F
C 1.716 -0.400 1.702
C 0.303 -0.255 1.131
C -0.762 -0.647 2.169
C -1.031 0.453 3.174
O -1.551 1.571 2.463
C 0.177 -0.999 -0.182
C 0.139 -2.398 -0.251
C 0.135 -3.284 0.940
N 1.114 -3.987 1.363
O 2.269 -3.767 0.604
C 0.083 -3.014 -1.497
C 0.062 -2.226 -2.636
N 0.095 -0.896 -2.597
C 0.153 -0.282 -1.396
Si 0.240 1.609 -1.596
C 1.849 2.277 -0.914
C 0.119 1.993 -3.408
C -1.167 2.493 -0.688
C -2.466 1.751 -0.640
F -3.461 2.539 -0.136
F -2.866 1.400 -1.901
H 1.823 0.172 2.624
H 2.458 -0.040 0.992
H 1.940 -1.445 1.917
H 0.138 0.800 0.913
H -0.446 -1.535 2.719
H -1.705 -0.886 1.671
H -1.754 0.100 3.914
H -0.113 0.729 3.701
H -1.869 2.221 3.092
H -0.778 -3.427 1.504
H 2.903 -4.351 1.027
H 0.062 -4.092 -1.572
H 0.019 -2.678 -3.618
H 1.937 2.140 0.164
H 1.919 3.347 -1.121
H 2.702 1.790 -1.389
H 0.176 3.072 -3.565
H 0.925 1.515 -3.964
H -0.825 1.631 -3.812
H -1.345 3.442 -1.201
H -0.883 2.719 0.340
H -2.436 0.845 -0.038

Rotational constants (GHz): 0.362, 0.225, 0.182

### C[C@H](CCO)c1c[nH]c(C#Cc2cncnn2)n1, C12H13N5O

31
C[C@H](CCO)c1c[nH]c(C#Cc2cncnn2)n1
C -2.163 1.341 3.572
C -1.723 0.252 2.603
C -1.126 -0.935 3.375
C -0.514 -2.023 2.502
O -1.382 -2.456 1.472
C -0.789 0.786 1.562
C -0.025 1.928 1.571
N 0.651 1.937 0.379
C 0.281 0.823 -0.307
C 0.791 0.519 -1.591
C 1.253 0.295 -2.686
C 1.750 -0.017 -3.984
C 1.279 -1.137 -4.688
N 1.736 -1.415 -5.893
C 2.658 -0.558 -6.350
N 3.139 0.510 -5.721
N 2.676 0.793 -4.508
N -0.589 0.109 0.382
H -2.654 2.164 3.054
H -1.309 1.741 4.121
H -2.860 0.934 4.304
H -2.598 -0.120 2.066
H -1.924 -1.366 3.983
H -0.356 -0.567 4.061
H 0.430 -1.671 2.077
H -0.291 -2.895 3.116
H -1.313 -1.790 0.776
H 0.085 2.715 2.293
H 1.292 2.637 0.050
H 0.532 -1.790 -4.256
H 3.064 -0.742 -7.334

Rotational constants (GHz): 1.076, 0.149, 0.135

### C[C@H](CCO)c1ccc(C(F)(F)F)c(S(C)(=O)=O)c1, C12H15F3O3S

34
C[C@H](CCO)c1ccc(C(F)(F)F)c(S(C)(=O)=O)c1
C -3.183 -1.182 1.205
C -2.256 -0.772 0.067
C -2.246 -1.860 -1.019
C -1.407 -1.530 -2.237
O -1.876 -0.301 -2.778
C -0.851 -0.461 0.524
C -0.238 -1.094 1.598
C 1.082 -0.811 1.935
C 1.839 0.095 1.202
C 3.271 0.312 1.636
F 3.458 -0.128 2.889
F 3.606 1.609 1.643
F 4.141 -0.335 0.870
C 1.233 0.730 0.105
S 2.046 1.830 -1.046
C 1.959 3.417 -0.279
O 3.416 1.444 -1.172
O 1.210 1.884 -2.212
C -0.094 0.462 -0.202
H -2.899 -2.147 1.626
H -3.178 -0.445 2.008
H -4.203 -1.277 0.836
H -2.649 0.135 -0.393
H -3.277 -2.029 -1.337
H -1.879 -2.797 -0.590
H -1.501 -2.334 -2.971
H -0.352 -1.448 -1.962
H -1.226 0.026 -3.403
H -0.783 -1.814 2.192
H 1.532 -1.307 2.781
H 2.418 4.104 -0.988
H 0.914 3.671 -0.128
H 2.510 3.403 0.654
H -0.539 0.953 -1.055

Rotational constants (GHz): 0.507, 0.250, 0.193